# Binding of pairs of molecules, computed (isolated molecules, best geometry found, against the relaxed molecules far apart, ±0.1 kcal/mol)

pair	interaction energy (kcal/mol)	closest contact
C=CC/C=N/N with C#C	-3.8	N···H 2.31 Å